Conformers, computed (gas phase, atoms numbered as in the SMILES, hydrogens last, ±0.4 kJ/mol)

**CN[C@@H]1CN[C@H]2[C@H](CCO[C@@H]2OC)C1**

conformer,shape,ΔE (kJ/mol)
1,C1-N2-C3-C4 -74°; O10-C11-O12-C13 67°; N2 on C3 equatorial; C11 on C6 axial; C8 on C7 equatorial; N5 on C6 equatorial; C14 on C7 axial; O12 on C11 equatorial,0.00
2,C1-N2-C3-C4 -170°; O10-C11-O12-C13 65°,13.64
3,C1-N2-C3-C4 180°; O10-C11-O12-C13 69°,17.74
4,C1-N2-C3-C4 -169°; O10-C11-O12-C13 68°,19.43
5,C1-N2-C3-C4 77°; O10-C11-O12-C13 66°,20.72

**CN[C@@H]1CNC[C@@H](CCc2cccc([C@@H](O)c3ccccc3)c2)C1**

conformer,shape,ΔE (kJ/mol)
1,C1-N2-C3-C4 -64°; C6-C7-C8-C9 -94°; C7-C8-C9-C10 59°; C8-C9-C10-C11 81°; C13-C14-C15-O16 130°; N2 on C3 equatorial; C8 on C7 axial,0.00
2,C1-N2-C3-C4 -168°; C6-C7-C8-C9 -65°; C7-C8-C9-C10 -57°; C8-C9-C10-C11 -70°; C13-C14-C15-O16 122°; N2 on C3 equatorial; C8 on C7 axial,2.26
3,C1-N2-C3-C4 -76°; C6-C7-C8-C9 -173°; C7-C8-C9-C10 179°; C8-C9-C10-C11 88°; C13-C14-C15-O16 -134°; N2 on C3 axial; C8 on C7 equatorial,5.21
4,C1-N2-C3-C4 -77°; C6-C7-C8-C9 49°; C7-C8-C9-C10 64°; C8-C9-C10-C11 64°; C13-C14-C15-O16 -54°; N2 on C3 axial; C8 on C7 equatorial,6.48
5,C1-N2-C3-C4 -62°; C6-C7-C8-C9 177°; C7-C8-C9-C10 53°; C8-C9-C10-C11 -135°; C13-C14-C15-O16 43°; N2 on C3 equatorial; C8 on C7 axial,8.06

**CN[C@@H]1CNC[C@@H](CCc2cccc([C@H](O)c3ccccc3)c2)C1**

conformer,shape,ΔE (kJ/mol)
1,C1-N2-C3-C4 -76°; C6-C7-C8-C9 -67°; C7-C8-C9-C10 -57°; C8-C9-C10-C11 116°; C13-C14-C15-O16 55°; N2 on C3 equatorial; C8 on C7 axial,0.00
2,C1-N2-C3-C4 -76°; C6-C7-C8-C9 -65°; C7-C8-C9-C10 -179°; C8-C9-C10-C11 105°; C13-C14-C15-O16 46°; N2 on C3 equatorial; C8 on C7 axial,1.23
3,C1-N2-C3-C4 -169°; C6-C7-C8-C9 -67°; C7-C8-C9-C10 -180°; C8-C9-C10-C11 99°; C13-C14-C15-O16 -10°; N2 on C3 equatorial; C8 on C7 axial,3.11
4,C1-N2-C3-C4 -63°; C6-C7-C8-C9 -70°; C7-C8-C9-C10 -55°; C8-C9-C10-C11 118°; C13-C14-C15-O16 41°; N2 on C3 equatorial; C8 on C7 axial,7.31
5,C1-N2-C3-C4 -167°; C6-C7-C8-C9 178°; C7-C8-C9-C10 175°; C8-C9-C10-C11 88°; C13-C14-C15-O16 33°; N2 on C3 equatorial; C8 on C7 axial,7.44

**CN[C@@H]1CNC[C@H](CCc2cccc([C@@H](O)c3ccccc3)c2)C1**

conformer,shape,ΔE (kJ/mol)
1,C1-N2-C3-C4 -174°; C6-C7-C8-C9 147°; C7-C8-C9-C10 56°; C8-C9-C10-C11 72°; C13-C14-C15-O16 149°; N2 on C3 equatorial; C8 on C7 equatorial,0.00
2,C1-N2-C3-C4 -61°; C6-C7-C8-C9 65°; C7-C8-C9-C10 52°; C8-C9-C10-C11 -134°; C13-C14-C15-O16 -14°; N2 on C3 equatorial; C8 on C7 equatorial,1.75
3,C1-N2-C3-C4 -166°; C6-C7-C8-C9 -179°; C7-C8-C9-C10 -54°; C8-C9-C10-C11 -49°; C13-C14-C15-O16 21°; N2 on C3 equatorial; C8 on C7 equatorial,2.87
4,C1-N2-C3-C4 -168°; C6-C7-C8-C9 64°; C7-C8-C9-C10 178°; C8-C9-C10-C11 88°; C13-C14-C15-O16 -60°; N2 on C3 equatorial; C8 on C7 equatorial,8.60
5,C1-N2-C3-C4 67°; C6-C7-C8-C9 80°; C7-C8-C9-C10 58°; C8-C9-C10-C11 -141°; C13-C14-C15-O16 -3°; N2 on C3 equatorial; C8 on C7 equatorial,11.16

**CN[C@@H]1CNC[C@H](CCc2cccc([C@H](O)c3ccccc3)c2)C1**

conformer,shape,ΔE (kJ/mol)
1,C1-N2-C3-C4 -169°; C6-C7-C8-C9 179°; C7-C8-C9-C10 -50°; C8-C9-C10-C11 140°; C13-C14-C15-O16 11°; N2 on C3 equatorial; C8 on C7 equatorial,0.00
2,C1-N2-C3-C4 -66°; C6-C7-C8-C9 176°; C7-C8-C9-C10 -52°; C8-C9-C10-C11 142°; C13-C14-C15-O16 4°; N2 on C3 equatorial; C8 on C7 equatorial,3.09
3,C1-N2-C3-C4 -62°; C6-C7-C8-C9 -49°; C7-C8-C9-C10 -61°; C8-C9-C10-C11 117°; C13-C14-C15-O16 -3°; N2 on C3 equatorial; C8 on C7 equatorial,8.64
4,C1-N2-C3-C4 -63°; C6-C7-C8-C9 175°; C7-C8-C9-C10 -176°; C8-C9-C10-C11 92°; C13-C14-C15-O16 166°; N2 on C3 equatorial; C8 on C7 equatorial,12.56

**CN[C@@H]1CNC[C@@](OCNO)(C(F)F)C[C@H]1C#N**

conformer,shape,ΔE (kJ/mol)
1,C1-N2-C3-C4 -80°; C6-C7-O8-C9 50°; C7-O8-C9-N10 -130°; O8-C9-N10-O11 63°; C9-N10-O11-H32 126°; hydrogen bond N5-H···O11 2.23 Å,0.00
2,C1-N2-C3-C4 -65°; C6-C7-O8-C9 -171°; C7-O8-C9-N10 150°; O8-C9-N10-O11 -62°; C9-N10-O11-H32 -125°,5.37
3,C1-N2-C3-C4 47°; C6-C7-O8-C9 53°; C7-O8-C9-N10 -124°; O8-C9-N10-O11 66°; C9-N10-O11-H32 -48°; hydrogen bond O11-H···N5 2.01 Å,5.79
4,C1-N2-C3-C4 -67°; C6-C7-O8-C9 -160°; C7-O8-C9-N10 87°; O8-C9-N10-O11 -159°; C9-N10-O11-H32 129°,6.59
5,C1-N2-C3-C4 -80°; C6-C7-O8-C9 67°; C7-O8-C9-N10 -154°; O8-C9-N10-O11 67°; C9-N10-O11-H32 131°,18.91